# Enthalpies of isomers, computed (isolated molecules, 298.15 K)

## C11H13NO3 (±1 kJ/mol)

isomer,ΔH relative to the lowest isomer listed (kJ/mol)
COc1ccc(/C=C(\O)CC(N)=O)cc1,0
COc1ccc(/C=C(/O)CC(N)=O)cc1,9

## C8H7Cl2NO (±2 kJ/mol)

isomer,ΔH relative to the lowest isomer listed (kJ/mol)
O=C(CCl)Nc1cccc(Cl)c1,0
O=C(NCCl)c1cccc(Cl)c1,2
O=C(NC(Cl)Cl)c1ccccc1,13
O/N=C(\Cl)Cc1ccc(Cl)cc1,185
O=N[C@@H](CCl)c1ccc(Cl)cc1,262

## C6H7NO5 (±0.9 kJ/mol)

isomer,ΔH relative to the lowest isomer listed (kJ/mol)
NC(=O)[C@@H]1C[C@@H](C(=O)O)OC1=O,0
NC(=O)[C@@H]1C[C@H](C(=O)O)OC1=O,7

## C12H14OS (±1 kJ/mol)

isomer,ΔH relative to the lowest isomer listed (kJ/mol)
C=C(/C=C/c1ccc(OC)cc1)SC,0
C=C(/C=C\c1ccc(OC)cc1)SC,18